Conformers of CC[C@H]1CC[C@H](/C=N/c2ccc3nnsc3c2)NC1, computed (gas phase, atoms numbered as in the SMILES, hydrogens last, ±0.1 kcal/mol):

conformer	shape	relative energy (kcal/mol)
1	C1-C2-C3-C4 174°; C5-C6-C7-N8 113°; C7-N8-C9-C10 -134°; C2 on C3 equatorial; C7 on C6 equatorial	0.00
2	C1-C2-C3-C4 63°; C5-C6-C7-N8 120°; C7-N8-C9-C10 134°; C2 on C3 equatorial; C7 on C6 equatorial	0.08
3	C1-C2-C3-C4 174°; C5-C6-C7-N8 120°; C7-N8-C9-C10 134°; C2 on C3 equatorial; C7 on C6 equatorial	0.08
4	C1-C2-C3-C4 64°; C5-C6-C7-N8 111°; C7-N8-C9-C10 -48°; C2 on C3 equatorial; C7 on C6 equatorial	0.40
5	C1-C2-C3-C4 67°; C5-C6-C7-N8 124°; C7-N8-C9-C10 -45°; C2 on C3 equatorial; C7 on C6 equatorial	0.41